Reaction energies, computed (gas phase, 298.15 K, ±3 kJ/mol)

| reaction | heat of reaction (kJ/mol) |
| --- | --- |
| NCC1CCCC(C(F)(F)F)C1 + C -> CC1CCCC(C(F)(F)F)C1 + CN | 18 |
| NCC1CCCC(C(N)=O)C1 + C -> CC1CCCC(CN)C1 + NC=O | 34 |